Computed reaction energies (gas phase, 298.15 K, ±0.5 kcal/mol)

reaction: type; reaction enthalpy (kcal/mol)
CCCNCC1CC1 + C (methane) → CC1CC1 (methylcyclopropane) + CCCNC: exchange of groups with methane; 4.9
CCCNCC1CC1 + ClCl (chlorine) → ClCCCNCC1CC1 + Cl (hydrogen chloride): chlorination of a saturated carbon; -29.6
CCCNCC1CC1 + ClCl (chlorine) → CCCNC(Cl)C1CC1 + Cl (hydrogen chloride): chlorination of a saturated carbon; -36.6
CCCNCC1CC1 + [H][H] (hydrogen) → CCCCNCCC: opening of the three-membered ring with hydrogen; -35.5
CCCNCCC + ClCl (chlorine) → CCCNCC(C)Cl + Cl (hydrogen chloride): chlorination of a saturated carbon; -33.2
CCCNCCC + ClCl (chlorine) → CCCNCCCCl + Cl (hydrogen chloride): chlorination of a saturated carbon; -29.7
CCCNCCC + C (methane) → CC (ethane) + CCCNCC: exchange of groups with methane; 2.3
CCCNCF + C (methane) → CCC (propane) + CNCF: exchange of groups with methane; 4.3
CCCNCF + ClCl (chlorine) → CCC(Cl)NCF + Cl (hydrogen chloride): chlorination of a saturated carbon; -32.2
CCCNCF + ClCl (chlorine) → CC(Cl)CNCF + Cl (hydrogen chloride): chlorination of a saturated carbon; -32.5